**Conformers (calculated, isolated molecules, atoms numbered as in the SMILES, hydrogens last, machine-learned potential, ±0.4 kJ/mol)**

C(=C/[C@@H]1CCNCS1)/c1cccnc1:

{"conformer": "1", "shape": "C1-C2-C3-C4 -136°; C2-C1-C9-C10 -40°; C2 on C3 axial", "relative_energy_kj_per_mol": 0.00}
{"conformer": "2", "shape": "C1-C2-C3-C4 -133°; C2-C1-C9-C10 142°; C2 on C3 axial", "relative_energy_kj_per_mol": 1.94}
{"conformer": "3", "shape": "C1-C2-C3-C4 36°; C2-C1-C9-C10 50°; C2 on C3 equatorial", "relative_energy_kj_per_mol": 6.88}
{"conformer": "4", "shape": "C1-C2-C3-C4 -68°; C2-C1-C9-C10 -49°; C2 on C3 axial", "relative_energy_kj_per_mol": 9.53}

C#C[C@@]1(Br)CSC[C@]1(Br)O[C@H](N)OC(F)(F)F:

{"conformer": "1", "shape": "C7-C8-O10-C11 63°; C8-O10-C11-N12 -86°; O10-C11-N12-H24 -174°; O10-C11-O13-C14 -82°; C11-O13-C14-F15 68°", "relative_energy_kj_per_mol": 0.00}
{"conformer": "2", "shape": "C7-C8-O10-C11 56°; C8-O10-C11-N12 -86°; O10-C11-N12-H24 -59°; O10-C11-O13-C14 -79°; C11-O13-C14-F15 69°", "relative_energy_kj_per_mol": 0.59}
{"conformer": "3", "shape": "C7-C8-O10-C11 175°; C8-O10-C11-N12 -145°; O10-C11-N12-H24 -53°; O10-C11-O13-C14 -175°; C11-O13-C14-F15 35°", "relative_energy_kj_per_mol": 5.12}
{"conformer": "4", "shape": "C7-C8-O10-C11 -165°; C8-O10-C11-N12 -72°; O10-C11-N12-H24 72°; O10-C11-O13-C14 -81°; C11-O13-C14-F15 -171°", "relative_energy_kj_per_mol": 6.63}
{"conformer": "5", "shape": "C7-C8-O10-C11 55°; C8-O10-C11-N12 -91°; O10-C11-N12-H24 -57°; O10-C11-O13-C14 43°; C11-O13-C14-F15 39°", "relative_energy_kj_per_mol": 10.32}

C=CC=C=Cc1ccc(C(F)(F)F)cc1:

{"conformer": "1", "shape": "C1-C2-C3-C4 180°; C4-C5-C6-C7 -179°; C8-C9-C10-F11 -109°", "relative_energy_kj_per_mol": 0.00}
{"conformer": "2", "shape": "C1-C2-C3-C4 180°; C4-C5-C6-C7 -179°; C8-C9-C10-F11 -29°", "relative_energy_kj_per_mol": 0.08}
{"conformer": "3", "shape": "C1-C2-C3-C4 180°; C4-C5-C6-C7 -2°; C8-C9-C10-F11 -95°", "relative_energy_kj_per_mol": 0.15}
{"conformer": "4", "shape": "C1-C2-C3-C4 -1°; C4-C5-C6-C7 0°; C8-C9-C10-F11 88°", "relative_energy_kj_per_mol": 9.44}
{"conformer": "5", "shape": "C1-C2-C3-C4 12°; C4-C5-C6-C7 -176°; C8-C9-C10-F11 -81°", "relative_energy_kj_per_mol": 9.44}

O=CN(C[SiH3])Cc1ccccc1:

{"conformer": "1", "shape": "O1-C2-N3-C4 -1°; C2-N3-C4-Si5 -83°; C2-N3-C6-C7 113°; N3-C6-C7-C8 115°", "relative_energy_kj_per_mol": 0.00}
{"conformer": "2", "shape": "O1-C2-N3-C4 1°; C2-N3-C4-Si5 -95°; C2-N3-C6-C7 -113°; N3-C6-C7-C8 52°", "relative_energy_kj_per_mol": 0.43}
{"conformer": "3", "shape": "O1-C2-N3-C4 173°; C2-N3-C4-Si5 125°; C2-N3-C6-C7 103°; N3-C6-C7-C8 -65°", "relative_energy_kj_per_mol": 2.66}
{"conformer": "4", "shape": "O1-C2-N3-C4 174°; C2-N3-C4-Si5 -90°; C2-N3-C6-C7 107°; N3-C6-C7-C8 121°", "relative_energy_kj_per_mol": 3.13}

OCCc1cccs1:

{"conformer": "1", "shape": "H9-O1-C2-C3 56°; O1-C2-C3-C4 -61°; C2-C3-C4-C5 92°", "relative_energy_kj_per_mol": 0.00}
{"conformer": "2", "shape": "H9-O1-C2-C3 -179°; O1-C2-C3-C4 -179°; C2-C3-C4-C5 105°", "relative_energy_kj_per_mol": 6.31}
{"conformer": "3", "shape": "H9-O1-C2-C3 67°; O1-C2-C3-C4 177°; C2-C3-C4-C5 95°", "relative_energy_kj_per_mol": 7.35}
{"conformer": "4", "shape": "H9-O1-C2-C3 171°; O1-C2-C3-C4 -69°; C2-C3-C4-C5 77°", "relative_energy_kj_per_mol": 8.39}
{"conformer": "5", "shape": "H9-O1-C2-C3 70°; O1-C2-C3-C4 67°; C2-C3-C4-C5 -67°", "relative_energy_kj_per_mol": 11.02}

FC(F)(F)OC1=C[C@@H]1c1ccccc1:

{"conformer": "1", "shape": "F1-C2-O5-C6 178°; C2-O5-C6-C7 -177°; C7-C8-C9-C10 148°", "relative_energy_kj_per_mol": 0.00}
{"conformer": "2", "shape": "F1-C2-O5-C6 61°; C2-O5-C6-C7 1°; C7-C8-C9-C10 61°", "relative_energy_kj_per_mol": 11.17}